# Proton affinities of O=C(O)c1cc([N+](=O)[O-])n[nH]1, calculated (gas phase, 298.15 K, ±2 kJ/mol)

ion formed	atom	proton affinity (kJ/mol)
O=C(O)c1cc([N+](=O)[O-])[nH+][nH]1	N	809
O=[N+]([O-])c1cc(C(O)=[OH+])[nH]n1	O	743